Geometry and vibrations, computed (gas phase, Å, at the energy minimum)

N#CC[C@H](CN)[C@H]1CO1, C6H10N2O

Harmonic vibrations (cm^-1): 55, 76, 108, 150, 178, 223, 258, 311, 368, 398, 447, 502, 654, 796, 840, 855, 881, 914, 940, 966, 1026, 1080, 1102, 1110, 1144, 1165, 1179, 1215, 1262, 1276, 1294, 1336, 1352, 1370, 1434, 1468, 1472, 1518, 1536, 1664, 2294, 2998, 3040, 3076, 3079, 3112, 3125, 3133, 3208, 3515, 3603
Zero-point energy: 4.346 eV
Entropy at 298.15 K (vibrations below 60 cm^-1 counted as 60): 406.5 J/(mol K)
Rotational constants (GHz): 1.945, 1.297, 0.910

19
C6H10N2O
N -2.5216 1.8747 -0.9104
C -1.7686 1.5646 -0.0895
C -0.7893 1.1292 0.9071
C 0.1049 0.0081 0.3611
C 0.9024 0.4615 -0.8572
N 1.7481 1.6012 -0.5140
C -0.7077 -1.2134 0.0397
C -0.1953 -2.5561 0.2982
O -1.1659 -1.9637 1.1672
H -1.3224 0.7814 1.7908
H -0.1746 1.9856 1.1764
H 0.7993 -0.2601 1.1624
H 1.4583 -0.3970 -1.2494
H 0.2085 0.7787 -1.6376
H 2.0812 2.0620 -1.3486
H 2.5649 1.2961 -0.0021
H -1.4565 -1.0938 -0.7381
H -0.5569 -3.3911 -0.2868
H 0.7913 -2.6679 0.7308

N#CC[C@H](CN)CC1CCC1, C9H16N2

Harmonic vibrations (cm^-1): 26, 53, 70, 114, 133, 155, 182, 209, 255, 316, 339, 379, 386, 435, 526, 615, 633, 773, 788, 816, 842, 878, 907, 910, 917, 939, 962, 982, 1002, 1046, 1059, 1104, 1131, 1149, 1164, 1177, 1205, 1219, 1254, 1258, 1264, 1271, 1273, 1293, 1301, 1335, 1358, 1369, 1396, 1412, 1429, 1482, 1487, 1488, 1492, 1508, 1518, 1671, 2291, 2997, 3010, 3036, 3044, 3046, 3055, 3061, 3069, 3074, 3086, 3107, 3117, 3117, 3132, 3510, 3593
Zero-point energy: 6.571 eV
Entropy at 298.15 K (vibrations below 60 cm^-1 counted as 60): 456.8 J/(mol K)
Rotational constants (GHz): 1.787, 0.587, 0.505

27
C9H16N2
N 0.2513 3.1088 -2.0692
C 0.7100 2.4166 -1.2640
C 1.2903 1.4991 -0.2818
C 0.9428 0.0360 -0.5878
C 1.4774 -0.3802 -1.9547
N 2.9071 -0.0944 -2.0859
C -0.5561 -0.2389 -0.5007
C -1.1424 -0.0249 0.8782
C -0.6336 -0.9067 2.0432
C -2.0793 -0.9443 2.5844
C -2.5664 -0.5485 1.1733
H 2.3722 1.6265 -0.2889
H 0.9357 1.7841 0.7075
H 1.4623 -0.5586 0.1682
H 1.3346 -1.4560 -2.0567
H 0.8725 0.0997 -2.7326
H 3.3196 -0.6973 -2.7836
H 3.0504 0.8509 -2.4168
H -1.0832 0.3813 -1.2328
H -0.7290 -1.2799 -0.7918
H -1.0880 1.0278 1.1659
H -0.3267 -1.8859 1.6711
H 0.1486 -0.5126 2.6897
H -2.4404 -1.8798 3.0043
H -2.2526 -0.1433 3.3009
H -2.7820 -1.4307 0.5692
H -3.3951 0.1512 1.0912

N#CCC(CN)CN, C5H11N3

Harmonic vibrations (cm^-1): 64, 88, 131, 167, 242, 246, 306, 307, 348, 370, 432, 563, 589, 812, 845, 865, 909, 930, 974, 1019, 1023, 1083, 1105, 1132, 1194, 1226, 1242, 1304, 1321, 1348, 1387, 1394, 1423, 1443, 1476, 1508, 1525, 1659, 1661, 2296, 2988, 3026, 3040, 3058, 3075, 3086, 3109, 3503, 3507, 3588, 3595
Zero-point energy: 4.558 eV
Entropy at 298.15 K (vibrations below 60 cm^-1 counted as 60): 394.1 J/(mol K)
Rotational constants (GHz): 3.487, 1.202, 1.019

19
C5H11N3
N -2.6631 1.5113 2.1786
C -1.8615 0.7341 1.8778
C -0.8481 -0.2300 1.4546
C -0.5528 -0.1306 -0.0459
C 0.3211 -1.3180 -0.4369
N 0.8122 -1.1833 -1.8062
C 0.1053 1.2055 -0.3835
N 1.4517 1.2633 0.1826
H -1.1956 -1.2296 1.7172
H 0.0718 -0.0317 2.0055
H -1.4982 -0.1891 -0.5936
H -0.2455 -2.2403 -0.2632
H 1.1872 -1.3423 0.2261
H 1.4157 -1.9601 -2.0387
H 0.0408 -1.2141 -2.4607
H 0.0950 1.3410 -1.4667
H -0.4909 2.0075 0.0535
H 1.7650 2.2218 0.2402
H 2.0899 0.7847 -0.4405

N#CC[C@H](CN)C[N+](=O)[O-], C5H9N3O2

Harmonic vibrations (cm^-1): 49, 57, 91, 116, 159, 209, 252, 281, 299, 365, 376, 482, 540, 581, 671, 757, 825, 863, 895, 922, 956, 974, 1021, 1067, 1096, 1156, 1203, 1239, 1246, 1296, 1348, 1360, 1391, 1398, 1417, 1427, 1476, 1488, 1516, 1609, 1671, 2299, 3025, 3061, 3073, 3096, 3102, 3113, 3175, 3520, 3609
Zero-point energy: 4.167 eV
Entropy at 298.15 K (vibrations below 60 cm^-1 counted as 60): 425.2 J/(mol K)
Rotational constants (GHz): 2.564, 0.754, 0.660

19
C5H9N3O2
N 0.2543 2.8877 2.3477
C 0.4353 1.7983 2.0062
C 0.6530 0.4333 1.5318
C 0.4899 0.3396 0.0104
C -0.9521 0.6356 -0.4068
N -1.8592 -0.3745 0.1321
C 0.9232 -1.0623 -0.4027
N 0.7248 -1.2305 -1.8705
O -0.2857 -1.8148 -2.2398
O 1.5607 -0.7345 -2.6069
H 1.6503 0.1183 1.8393
H -0.0782 -0.2208 2.0076
H 1.1516 1.0620 -0.4705
H -0.9994 0.7182 -1.4962
H -1.2247 1.6107 -0.0043
H -1.9632 -1.1374 -0.5240
H -2.7778 0.0150 0.2825
H 0.3158 -1.8211 0.0813
H 1.9811 -1.2229 -0.2173

N#CC[C@H](CN)C[SiH3], C5H12N2Si

Harmonic vibrations (cm^-1): 56, 76, 117, 156, 197, 245, 266, 338, 359, 377, 383, 519, 536, 604, 629, 734, 811, 830, 867, 935, 951, 953, 970, 975, 1002, 1024, 1048, 1117, 1171, 1207, 1234, 1270, 1312, 1343, 1384, 1390, 1418, 1458, 1482, 1511, 1668, 2205, 2255, 2263, 2293, 3018, 3025, 3041, 3063, 3066, 3087, 3111, 3511, 3598
Zero-point energy: 4.492 eV
Entropy at 298.15 K (vibrations below 60 cm^-1 counted as 60): 409.5 J/(mol K)
Rotational constants (GHz): 3.045, 0.973, 0.888

20
C5H12N2Si
N -0.7865 2.9569 -2.0993
C -0.2808 1.9485 -1.8447
C 0.3219 0.6703 -1.4684
C -0.6497 -0.2243 -0.6844
C -1.2464 0.5143 0.5097
N -0.1720 1.0294 1.3605
C 0.0710 -1.5055 -0.2584
Si 1.3623 -1.4354 1.1162
H 1.2090 0.8731 -0.8673
H 0.6517 0.1611 -2.3733
H -1.4730 -0.4830 -1.3556
H -1.8347 -0.1952 1.0920
H -1.9268 1.2958 0.1620
H -0.4875 1.1379 2.3137
H 0.1217 1.9459 1.0485
H -0.6715 -2.2437 0.0591
H 0.5677 -1.9487 -1.1266
H 2.0542 -2.7465 1.0396
H 0.7783 -1.3519 2.4663
H 2.3911 -0.3991 0.9105

N#CC[C@H](Cl)CN, C4H7ClN2

Harmonic vibrations (cm^-1): 64, 140, 152, 236, 266, 301, 343, 368, 489, 595, 734, 843, 880, 933, 955, 1004, 1086, 1138, 1193, 1229, 1263, 1335, 1343, 1394, 1430, 1468, 1507, 1658, 2298, 3018, 3082, 3085, 3111, 3143, 3521, 3610
Zero-point energy: 3.051 eV
Entropy at 298.15 K (vibrations below 60 cm^-1 counted as 60): 368.6 J/(mol K)
Rotational constants (GHz): 3.360, 1.394, 1.102

14
C4H7ClN2
N -2.2452 -1.9145 0.8854
C -1.1859 -1.4660 0.9993
C 0.1570 -0.8934 1.0870
C 0.6695 -0.5354 -0.3054
Cl 2.3756 -0.0056 -0.1412
C -0.1403 0.5594 -0.9771
N -0.1838 1.7501 -0.1425
H 0.8217 -1.6147 1.5575
H 0.1197 0.0073 1.6961
H 0.6953 -1.4182 -0.9394
H -1.1581 0.1831 -1.0937
H 0.2713 0.7230 -1.9770
H -0.8968 2.3858 -0.4687
H 0.7002 2.2393 -0.1802